Calculated reaction enthalpies from bond strengths (isolated molecules, 298.15 K, bond dissociation enthalpies in kJ/mol, ±2 kJ/mol):

C#CC1(Cl)CNOC1 + ClCl -> C#CC1(Cl)CONC1Cl + Cl
Broken: C-H in C#CC1(Cl)CNOC1 390.5, Cl-Cl in ClCl 242.0
Formed: C-Cl in C#CC1(Cl)CONC1Cl 317.4, H-Cl in Cl 431.1
ΔH = 632.5 - 748.5 = -116.0 kJ/mol